# Conformers (calculated, gas phase, atoms numbered as in the SMILES, hydrogens last, from a machine-learned potential, ±0.4 kJ/mol)

## N#CCC[C@@H](N)c1ccc(C(F)(F)F)cc1

{"conformer": "1", "shape": "C2-C3-C4-C5 -58°; C3-C4-C5-N6 -178°; C4-C5-N6-H22 -178°; C4-C5-C7-C8 102°; C9-C10-C11-F12 155°", "energy_above_the_lowest_kj_per_mol": 0.00}
{"conformer": "2", "shape": "C2-C3-C4-C5 55°; C3-C4-C5-N6 57°; C4-C5-N6-H22 -73°; C4-C5-C7-C8 100°; C9-C10-C11-F12 95°", "energy_above_the_lowest_kj_per_mol": 3.74}
{"conformer": "3", "shape": "C2-C3-C4-C5 176°; C3-C4-C5-N6 -61°; C4-C5-N6-H22 -178°; C4-C5-C7-C8 -99°; C9-C10-C11-F12 80°", "energy_above_the_lowest_kj_per_mol": 4.36}
{"conformer": "4", "shape": "C2-C3-C4-C5 64°; C3-C4-C5-N6 62°; C4-C5-N6-H22 70°; C4-C5-C7-C8 112°; C9-C10-C11-F12 101°", "energy_above_the_lowest_kj_per_mol": 4.59}
{"conformer": "5", "shape": "C2-C3-C4-C5 -56°; C3-C4-C5-N6 179°; C4-C5-N6-H22 -178°; C4-C5-C7-C8 109°; C9-C10-C11-F12 155°", "energy_above_the_lowest_kj_per_mol": 4.76}

## Cl[C@@H]1COCCC[C@@H]1/C=N/c1cc[nH]c1

{"conformer": "1", "shape": "C7-C8-C9-N10 10°; C9-N10-C11-C12 7°", "energy_above_the_lowest_kj_per_mol": 0.00}
{"conformer": "2", "shape": "C7-C8-C9-N10 127°; C9-N10-C11-C12 -10°", "energy_above_the_lowest_kj_per_mol": 5.11}
{"conformer": "3", "shape": "C7-C8-C9-N10 138°; C9-N10-C11-C12 146°", "energy_above_the_lowest_kj_per_mol": 8.55}
{"conformer": "4", "shape": "C7-C8-C9-N10 125°; C9-N10-C11-C12 -149°", "energy_above_the_lowest_kj_per_mol": 10.89}
{"conformer": "5", "shape": "C7-C8-C9-N10 157°; C9-N10-C11-C12 -145°", "energy_above_the_lowest_kj_per_mol": 11.02}